Computed bonds broken and formed (isolated molecules, 298.15 K, bond dissociation enthalpies in kJ/mol, ±2 kJ/mol)

CC(C)(C)c1cccc(S)n1 + hydrogen chloride, Cl -> CC(C)(C)c1cc(Cl)cc(S)n1 + hydrogen, [H][H]: ΔH 62 kJ/mol
  broken: C-H in CC(C)(C)c1cccc(S)n1 468, Cl-H in hydrogen chloride, Cl 431
  formed: C-Cl in CC(C)(C)c1cc(Cl)cc(S)n1 402, H-H in hydrogen, [H][H] 435

CC(C)c1cccc(C(C)(C)C)n1 + hydrogen bromide, Br -> bromomethane, CBr + CC(C)c1cccc(C(C)C)n1: ΔH 27 kJ/mol
  broken: C-C in CC(C)c1cccc(C(C)(C)C)n1 319, Br-H in hydrogen bromide, Br 365
  formed: C-Br in bromomethane, CBr 294, C-H in CC(C)c1cccc(C(C)C)n1 363

CC(C)c1cccc(C=O)n1 + hydrogen bromide, Br -> CC(C)Br + 2-formylpyridine, O=Cc1ccccn1: ΔH 29 kJ/mol
  broken: C-C in CC(C)c1cccc(C=O)n1 414, Br-H in hydrogen bromide, Br 365
  formed: C-Br in CC(C)Br 298, C-H in 2-formylpyridine, O=Cc1ccccn1 452

CC(C)c1cccc(N(C)C)n1 + hydrogen chloride, Cl -> CC(C)c1cccc(N(C)CCl)n1 + hydrogen, [H][H]: ΔH 45 kJ/mol
  broken: C-H in CC(C)c1cccc(N(C)C)n1 378, Cl-H in hydrogen chloride, Cl 431
  formed: C-Cl in CC(C)c1cccc(N(C)CCl)n1 329, H-H in hydrogen, [H][H] 435